Geometry and vibrations of CSNC(=O)NC(C)C, C5H12N2OS, calculated (gas phase, Å, at the energy minimum)

21
CSNC(=O)NC(C)C
C -0.203 0.988 -3.249
S -0.397 -0.739 -2.771
N 0.966 -1.016 -1.843
C 1.154 -0.632 -0.514
O 2.246 -0.757 0.007
N 0.062 -0.114 0.103
C 0.071 0.094 1.545
C -1.025 1.082 1.901
C -0.081 -1.219 2.299
H -1.097 1.252 -3.813
H 0.673 1.117 -3.879
H -0.133 1.618 -2.365
H 1.823 -1.290 -2.294
H -0.826 -0.247 -0.357
H 1.044 0.523 1.780
H -0.876 2.033 1.393
H -2.004 0.689 1.618
H -1.038 1.259 2.975
H -0.017 -1.053 3.374
H 0.706 -1.913 2.010
H -1.049 -1.673 2.081

Frequencies (harmonic, cm-1): 40, 60, 88, 99, 137, 177, 235, 246, 274, 309, 353, 412, 459, 483, 495, 549, 624, 712, 770, 873, 888, 936, 959, 975, 980, 982, 1081, 1168, 1189, 1218, 1265, 1345, 1363, 1372, 1393, 1407, 1424, 1465, 1488, 1493, 1497, 1505, 1518, 1555, 1762, 3032, 3034, 3043, 3084, 3106, 3117, 3131, 3133, 3138, 3148, 3580, 3614
Zero-point energy: 111.2 kcal/mol
Entropy at 298.15 K (vibrations below 60 cm^-1 counted as 60): 442.3 J/(mol K)
Rotational constants (GHz): 2.182, 0.781, 0.669